Computed enthalpies of isomers (gas phase, 298.15 K)

**C11H14F2 (±0.01 eV)**

isomer: relative enthalpy (eV)
C=C[C@@H](C#CC)C[C@@H](C=C)C(F)F: 0.000
C=C[C@@H](C#CC)C[C@H](C=C)C(F)F: 0.007

**C9H13NOS2 (±0.02 eV)**

CSCN(C)C(=O)Cc1cccs1: 0.000
COCSSCc1ccc(N)cc1: 0.170
NCCSSCOc1ccccc1: 0.289
CN(C)COC(=S)Cc1cccs1: 0.864

**C12H19NO4S3 (±0.013 eV)**

O=C[C@@]1(SC[C@]2([N+](=O)[O-])C[C@H](O)CCS2)CCCSC1: 0.000
O=C[C@@]1(SC[C@@]2([N+](=O)[O-])C[C@@H](O)CCS2)CCCSC1: 0.005
O=C[C@@]1(SC[C@@]2([N+](=O)[O-])C[C@H](O)CCS2)CCCSC1: 0.133
O=C[C@@]1(SC[C@]2([N+](=O)[O-])C[C@@H](O)CCS2)CCCSC1: 0.219

**C8H12N2 (±0.02 eV)**

c1[nH]cc2c1CCCCN2: 0.000
Cc1nnccc1C(C)C: 0.486
N#C[C@@H]1CN[C@H]2CC[C@H]2C1: 0.671
C=Cc1cc(N(C)C)c[nH]1: 0.830